Electron affinities of radicals (computed, isolated molecules, 298.15 K, from a machine-learned potential, ±2 kJ/mol)

radical	anion	electron affinity (kJ/mol)
[NH]Cc1ccc2cccc(C=O)c2c1	[NH-]Cc1ccc2cccc(C=O)c2c1	134
CCC1CCC[C](C(C)=O)C1	CCC1CCC[C-](C(C)=O)C1	147
[NH]Cc1cncc([N+](=O)[O-])c1	[NH-]Cc1cncc([N+](=O)[O-])c1	162
[CH2]C(=O)C1CCCC(CC)C1	[CH2-]C(=O)C1CCCC(CC)C1	185
[CH2]S(=O)(=O)OC1CCCCC1	[CH2-]S(=O)(=O)OC1CCCCC1	232
[O]C(=O)c1ccc2ccccc2n1	O=C([O-])c1ccc2ccccc2n1	351